Effects of one substituent (computed, isolated molecules, 298.15 K, ±3 kJ/mol):

Bond dissociation enthalpy:

substituent: molecule; product; bond dissociation enthalpy (kJ/mol)
acetoxy: CC(=O)OC(O)COP(=O)(O)O; CC(=O)OC(O)C[O] + O=[P](O)O; 479.0
4-chlorophenyl: O=P(O)(O)OCC(O)c1ccc(Cl)cc1; O=[P](O)O + [O]CC(O)c1ccc(Cl)cc1; 479.0
fluoro: O=P(O)(O)OCC(O)F; O=[P](O)O + [O]CC(O)F; 479.1
formyl: O=CC(O)COP(=O)(O)O; [O]CC(O)C=O + O=[P](O)O; 480.2
carbamoyl: NC(=O)C(O)COP(=O)(O)O; NC(=O)C(O)C[O] + O=[P](O)O; 480.6
phenyl: O=P(O)(O)OCC(O)c1ccccc1; O=[P](O)O + [O]CC(O)c1ccccc1; 480.8
4-cyanophenyl: N#Cc1ccc(C(O)COP(=O)(O)O)cc1; N#Cc1ccc(C(O)C[O])cc1 + O=[P](O)O; 481.6
trifluoromethyl: O=P(O)(O)OCC(O)C(F)(F)F; O=[P](O)O + [O]CC(O)C(F)(F)F; 481.7
4-fluorophenyl: O=P(O)(O)OCC(O)c1ccc(F)cc1; O=[P](O)O + [O]CC(O)c1ccc(F)cc1; 481.7
4-pyridyl: O=P(O)(O)OCC(O)c1ccncc1; O=[P](O)O + [O]CC(O)c1ccncc1; 481.8
4-(trifluoromethyl)phenyl: O=P(O)(O)OCC(O)c1ccc(C(F)(F)F)cc1; O=[P](O)O + [O]CC(O)c1ccc(C(F)(F)F)cc1; 481.9
methoxycarbonyl: COC(=O)C(O)COP(=O)(O)O; COC(=O)C(O)C[O] + O=[P](O)O; 482.6
chloro: O=P(O)(O)OCC(O)Cl; O=[P](O)O + [O]CC(O)Cl; 482.7
2-hydroxyethyl: O=P(O)(O)OCC(O)CCO; O=[P](O)O + [O]CC(O)CCO; 482.7
tert-butyl: CC(C)(C)C(O)COP(=O)(O)O; CC(C)(C)C(O)C[O] + O=[P](O)O; 483.4
methylthio: CSC(O)COP(=O)(O)O; CSC(O)C[O] + O=[P](O)O; 483.6
isopropenyl: C=C(C)C(O)COP(=O)(O)O; C=C(C)C(O)C[O] + O=[P](O)O; 483.9
trifluoromethoxy: O=P(O)(O)OCC(O)OC(F)(F)F; O=[P](O)O + [O]CC(O)OC(F)(F)F; 484.0
2-oxopropyl: CC(=O)CC(O)COP(=O)(O)O; CC(=O)CC(O)C[O] + O=[P](O)O; 484.5
bromo: O=P(O)(O)OCC(O)Br; O=[P](O)O + [O]CC(O)Br; 485.3
phenoxy: O=P(O)(O)OCC(O)Oc1ccccc1; O=[P](O)O + [O]CC(O)Oc1ccccc1; 485.3
silyl: O=P(O)(O)OCC(O)[SiH3]; O=[P](O)O + [O]CC(O)[SiH3]; 485.5
benzyl: O=P(O)(O)OCC(O)Cc1ccccc1; O=[P](O)O + [O]CC(O)Cc1ccccc1; 485.8
ethyl: CCC(O)COP(=O)(O)O; CCC(O)C[O] + O=[P](O)O; 486.0
methoxymethyl: COCC(O)COP(=O)(O)O; COCC(O)C[O] + O=[P](O)O; 486.3
cyclobutyl: O=P(O)(O)OCC(O)C1CCC1; O=[P](O)O + [O]CC(O)C1CCC1; 486.5
2-furyl: O=P(O)(O)OCC(O)c1ccco1; O=[P](O)O + [O]CC(O)c1ccco1; 487.1
trimethylsilyl: C[Si](C)(C)C(O)COP(=O)(O)O; C[Si](C)(C)C(O)C[O] + O=[P](O)O; 487.1
H: O=P(O)(O)OCCO; O=[P](O)O + [O]CCO; 487.2
ethynyl: C#CC(O)COP(=O)(O)O; C#CC(O)C[O] + O=[P](O)O; 487.8
methoxy: COC(O)COP(=O)(O)O; COC(O)C[O] + O=[P](O)O; 487.9
amino: NC(O)COP(=O)(O)O; NC(O)C[O] + O=[P](O)O; 488.4
carboxy: O=C(O)C(O)COP(=O)(O)O; [O]CC(O)C(=O)O + O=[P](O)O; 488.9
acetyl: CC(=O)C(O)COP(=O)(O)O; CC(=O)C(O)C[O] + O=[P](O)O; 489.1
hydroxy: O=P(O)(O)OCC(O)O; O=[P](O)O + [O]CC(O)O; 489.1
cyano: N#CC(O)COP(=O)(O)O; N#CC(O)C[O] + O=[P](O)O; 489.8
nitro: O=[N+]([O-])C(O)COP(=O)(O)O; [O]CC(O)[N+](=O)[O-] + O=[P](O)O; 492.2
dimethylphosphino: CP(C)C(O)COP(=O)(O)O; CP(C)C(O)C[O] + O=[P](O)O; 492.4
carboxymethyl: O=C(O)CC(O)COP(=O)(O)O; [O]CC(O)CC(=O)O + O=[P](O)O; 492.4
dimethylamino: CN(C)C(O)COP(=O)(O)O; CN(C)C(O)C[O] + O=[P](O)O; 501.0

substituent: molecule; product; bond dissociation enthalpy (kJ/mol)
phenyl: CCC#CCc1ccccc1; [C]#CCC + [CH2]c1ccccc1; 463.9
dimethylamino: CCC#CCN(C)C; [C]#CCC + [CH2]N(C)C; 483.3
methylthio: CCC#CCSC; [C]#CCC + [CH2]SC; 484.4
acetamido: CCC#CCNC(C)=O; [C]#CCC + [CH2]NC(C)=O; 485.5
methoxycarbonyl: CCC#CCC(=O)OC; [C]#CCC + [CH2]C(=O)OC; 494.7
acetoxy: CCC#CCOC(C)=O; [C]#CCC + [CH2]OC(C)=O; 505.9
carbamoyl: CCC#CCC(N)=O; [C]#CCC + [CH2]C(N)=O; 509.1
bromo: CCC#CCBr; [C]#CCC + [CH2]Br; 509.6
methyl: CCC#CCC; [CH2]C + [C]#CCC; 517.0
methylsulfinyl: CCC#CCS(C)=O; [C]#CCC + [CH2]S(C)=O; 520.3
fluoromethyl: CCC#CCCF; [C]#CCC + [CH2]CF; 522.6
H: CC#CCC; [CH3] + [C]#CCC; 523.1
methylsulfonyl: CCC#CCS(C)(=O)=O; [C]#CCC + [CH2]S(C)(=O)=O; 527.0

Proton affinity:

substituent: molecule; product; proton affinity (kJ/mol)
bromo: CC(=O)OCNC(=O)c1cccc(Br)c1; CC(=O)OCNC(=[OH+])c1cccc(Br)c1; 886.6
nitro: CC(=O)OCNC(=O)c1cccc([N+](=O)[O-])c1; CC(=O)OCNC(=[OH+])c1cccc([N+](=O)[O-])c1; 890.7
cyano: CC(=O)OCNC(=O)c1cccc(C#N)c1; CC(=O)OCNC(=[OH+])c1cccc(C#N)c1; 894.0
mercapto: CC(=O)OCNC(=O)c1cccc(S)c1; CC(=O)OCNC(=[OH+])c1cccc(S)c1; 895.3
hydroxy: CC(=O)OCNC(=O)c1cccc(O)c1; CC(=O)OCNC(=[OH+])c1cccc(O)c1; 900.1
formyl: CC(=O)OCNC(=O)c1cccc(C=O)c1; CC(=O)OCNC(=[OH+])c1cccc(C=O)c1; 902.5
trifluoromethyl: CC(=O)OCNC(=O)c1cccc(C(F)(F)F)c1; CC(=O)OCNC(=[OH+])c1cccc(C(F)(F)F)c1; 903.7
acetoxy: CC(=O)OCNC(=O)c1cccc(OC(C)=O)c1; CC(=O)OCNC(=[OH+])c1cccc(OC(C)=O)c1; 906.2
methylsulfonyl: CC(=O)OCNC(=O)c1cccc(S(C)(=O)=O)c1; CC(=O)OCNC(=[OH+])c1cccc(S(C)(=O)=O)c1; 907.2
isopropyl: CC(=O)OCNC(=O)c1cccc(C(C)C)c1; CC(=O)OCNC(=[OH+])c1cccc(C(C)C)c1; 908.9
fluoro: CC(=O)OCNC(=O)c1cccc(F)c1; CC(=O)OCNC(=[OH+])c1cccc(F)c1; 910.0
chloro: CC(=O)OCNC(=O)c1cccc(Cl)c1; CC(=O)OCNC(=[OH+])c1cccc(Cl)c1; 911.2
acetyl: CC(=O)OCNC(=O)c1cccc(C(C)=O)c1; CC(=O)OCNC(=[OH+])c1cccc(C(C)=O)c1; 913.9
acetamido: CC(=O)Nc1cccc(C(=O)NCOC(C)=O)c1; CC(=O)Nc1cccc(C(=[OH+])NCOC(C)=O)c1; 914.6
carboxy: CC(=O)OCNC(=O)c1cccc(C(=O)O)c1; CC(=O)OCNC(=[OH+])c1cccc(C(=O)O)c1; 916.5
ethynyl: C#Cc1cccc(C(=O)NCOC(C)=O)c1; C#Cc1cccc(C(=[OH+])NCOC(C)=O)c1; 917.5
carbamoyl: CC(=O)OCNC(=O)c1cccc(C(N)=O)c1; CC(=O)OCNC(=[OH+])c1cccc(C(N)=O)c1; 921.7
methoxycarbonyl: COC(=O)c1cccc(C(=O)NCOC(C)=O)c1; COC(=O)c1cccc(C(=[OH+])NCOC(C)=O)c1; 922.8
H: CC(=O)OCNC(=O)c1ccccc1; CC(=O)OCNC(=[OH+])c1ccccc1; 923.3
methylthio: CSc1cccc(C(=O)NCOC(C)=O)c1; CSc1cccc(C(=[OH+])NCOC(C)=O)c1; 925.3
vinyl: C=Cc1cccc(C(=O)NCOC(C)=O)c1; C=Cc1cccc(C(=[OH+])NCOC(C)=O)c1; 925.4
ethyl: CCc1cccc(C(=O)NCOC(C)=O)c1; CCc1cccc(C(=[OH+])NCOC(C)=O)c1; 927.5
methoxy: COc1cccc(C(=O)NCOC(C)=O)c1; COc1cccc(C(=[OH+])NCOC(C)=O)c1; 928.0
methyl: CC(=O)OCNC(=O)c1cccc(C)c1; CC(=O)OCNC(=[OH+])c1cccc(C)c1; 929.4
tert-butyl: CC(=O)OCNC(=O)c1cccc(C(C)(C)C)c1; CC(=O)OCNC(=[OH+])c1cccc(C(C)(C)C)c1; 931.3
amino: CC(=O)OCNC(=O)c1cccc(N)c1; CC(=O)OCNC(=[OH+])c1cccc(N)c1; 931.7
cyclopropyl: CC(=O)OCNC(=O)c1cccc(C2CC2)c1; CC(=O)OCNC(=[OH+])c1cccc(C2CC2)c1; 932.3
hydroxymethyl: CC(=O)OCNC(=O)c1cccc(CO)c1; CC(=O)OCNC(=[OH+])c1cccc(CO)c1; 935.9
aminomethyl: CC(=O)OCNC(=O)c1cccc(CN)c1; CC(=O)OCNC(=[OH+])c1cccc(CN)c1; 939.1
dimethylamino: CC(=O)OCNC(=O)c1cccc(N(C)C)c1; CC(=O)OCNC(=[OH+])c1cccc(N(C)C)c1; 943.5